Dissociation curves of F and CCCC, H···C (computed, isolated molecules, molecules kept rigid in the shapes that they have in contact, zero with the same shapes far apart, ±0.1 kcal/mol):

distance (Å): interaction energy (kcal/mol)
- 1.95: -0.2
- 2.15: -1.7
- 2.35: -2.1
- 2.55: -1.9
- 2.75: -1.6
- 3.05: -1.1
- 3.35: -0.7
- 3.85: -0.4
- 4.35: -0.2
- 5.35: -0.1
- 6.35: 0.0
- 8.35: 0.0